Computed reaction enthalpies from bond strengths (gas phase, 298.15 K, bond dissociation enthalpies in kcal/mol, ±0.5 kcal/mol)

NC(=O)c1nccc(Br)n1 + O -> NO + O=Cc1nccc(Br)n1
Broken: N-C in NC(=O)c1nccc(Br)n1 102.4, O-H in O 118.6
Formed: N-O in NO 63.6, C-H in O=Cc1nccc(Br)n1 91.6
ΔH = 221.0 - 155.2 = 65.8 kcal/mol